Calculated torsional energies (gas phase, the rest relaxed at each angle, atoms numbered as in the SMILES, hydrogens last, ±0.4 kJ/mol)

**CSC=S**

| C1-S2-C3-S4 angle (degrees) | torsional energy (kJ/mol) |
| --- | --- |
| 0 | 0.0 |
| 60 | 44.0 |
| 120 | 45.5 |
| 180 | 16.6 |
| 240 | 45.5 |
| 300 | 44.0 |

**FCOc1ccccc1**

| C2-O3-C4-C5 angle (degrees) | torsional energy (kJ/mol) |
| --- | --- |
| 0 | 1.5 |
| 60 | 4.9 |
| 120 | 5.2 |
| 180 | 1.6 |
| 240 | 5.2 |
| 300 | 4.9 |

**C#CC(=O)C=O**

| C2-C3-C5-O6 angle (degrees) | torsional energy (kJ/mol) |
| --- | --- |
| 0 | 0.0 |
| 60 | 12.0 |
| 120 | 18.7 |
| 180 | 12.8 |
| 240 | 18.7 |
| 300 | 12.0 |

**COc1ccc(-c2cccs2)cc1**

| C1-O2-C3-C4 angle (degrees) | torsional energy (kJ/mol) |
| --- | --- |
| 0 | 0.3 |
| 60 | 11.7 |
| 120 | 11.8 |
| 180 | 0.0 |
| 240 | 11.8 |
| 300 | 11.7 |